Bond dissociation enthalpies (calculated, gas phase, 298.15 K, ±0.5 kcal/mol)

thiophenol, Sc1ccccc1

bond: radicals formed | bond dissociation enthalpy (kcal/mol)
C-S: sulfanyl radical, [SH] + phenyl radical, [c]1ccccc1 | 87.6
S-H: [S]c1ccccc1 + hydrogen atom, [H] | 80.4
C-H: Sc1[c]cccc1 + hydrogen atom, [H] | 112.8
C-H: Sc1c[c]ccc1 + hydrogen atom, [H] | 112.6
C-H: Sc1cc[c]cc1 + hydrogen atom, [H] | 113.4

CC(=O)C(=O)CB(O)O

C-C: methyl radical, [CH3] + O=[C]C(=O)CB(O)O | 84.6
C-C: acetyl radical, C[C]=O + O=[C]CB(O)O | 74.4
C-C: CC(=O)[C]=O + [CH2]B(O)O | 84.1
C-B: [CH2]C(=O)C(C)=O + O[B]O | 100.9
B-O: CC(=O)C(=O)C[B]O + hydroxyl radical, [OH] | 149.8
C-H: [CH2]C(=O)C(=O)CB(O)O + hydrogen atom, [H] | 95.0
C-H: CC(=O)C(=O)[CH]B(O)O + hydrogen atom, [H] | 93.3
O-H: CC(=O)C(=O)CB([O])O + hydrogen atom, [H] | 115.8

CC(=O)CC(=O)C=CCNC(C)=O

C-C: methyl radical, [CH3] + CC(=O)NCC=CC(=O)C[C]=O | 85.5
C-C: acetyl radical, C[C]=O + [CH2]C(=O)C=CCNC(C)=O | 77.2
C-C: [CH2]C(C)=O + CC(=O)NCC=C[C]=O | 77.6
C-C: CC(=O)C[C]=O + [CH]=CCNC(C)=O | 97.6
C-C: [CH]=CC(=O)CC(C)=O + [CH2]NC(C)=O | 94.8
C-N: [CH2]C=CC(=O)CC(C)=O + CC([NH])=O | 77.8
C-N: CC(=O)CC(=O)C=CC[NH] + acetyl radical, C[C]=O | 95.9
C-C: CC(=O)CC(=O)C=CCN[C]=O + methyl radical, [CH3] | 89.0
C-H: [CH2]C(=O)CC(=O)C=CCNC(C)=O + hydrogen atom, [H] | 96.3
C-H: CC(=O)[CH]C(=O)C=CCNC(C)=O + hydrogen atom, [H] | 92.6
C-H: CC(=O)CC(=O)[C]=CCNC(C)=O + hydrogen atom, [H] | 110.6
C-H: CC(=O)CC(=O)C=[C]CNC(C)=O + hydrogen atom, [H] | 107.4
C-H: CC(=O)CC(=O)C=C[CH]NC(C)=O + hydrogen atom, [H] | 74.8
N-H: CC(=O)CC(=O)C=CC[N]C(C)=O + hydrogen atom, [H] | 107.2
C-H: [CH2]C(=O)NCC=CC(=O)CC(C)=O + hydrogen atom, [H] | 99.4

CC(C)(C)CC=Cc1cccc(N)c1

C-C: methyl radical, [CH3] + C[C](C)CC=Cc1cccc(N)c1 | 87.6
C-C: tert-butyl radical, C[C](C)C + [CH2]C=Cc1cccc(N)c1 | 68.0
C-C: [CH2]C(C)(C)C + [CH]=Cc1cccc(N)c1 | 101.5
C-C: [CH]=CCC(C)(C)C + Nc1c[c]ccc1 | 116.7
C-N: CC(C)(C)CC=Cc1c[c]ccc1 + amino radical, [NH2] | 103.9
C-H: [CH2]C(C)(C)CC=Cc1cccc(N)c1 + hydrogen atom, [H] | 102.5
C-H: CC(C)(C)[CH]C=Cc1cccc(N)c1 + hydrogen atom, [H] | 84.2
C-H: CC(C)(C)C[C]=Cc1cccc(N)c1 + hydrogen atom, [H] | 107.1
C-H: CC(C)(C)CC=[C]c1cccc(N)c1 + hydrogen atom, [H] | 103.9
C-H: CC(C)(C)CC=Cc1[c]ccc(N)c1 + hydrogen atom, [H] | 113.0
C-H: CC(C)(C)CC=Cc1c[c]cc(N)c1 + hydrogen atom, [H] | 112.4
C-H: CC(C)(C)CC=Cc1cc[c]c(N)c1 + hydrogen atom, [H] | 113.5
N-H: CC(C)(C)CC=Cc1cccc([NH])c1 + hydrogen atom, [H] | 90.7
C-H: CC(C)(C)CC=Cc1[c]c(N)ccc1 + hydrogen atom, [H] | 112.6

CC(=O)c1ncc(Br)cn1

C-C: methyl radical, [CH3] + O=[C]c1ncc(Br)cn1 | 86.7
C-C: acetyl radical, C[C]=O + Brc1cn[c]nc1 | 91.5
C-Br: CC(=O)c1nc[c]cn1 + bromine atom, [Br] | 82.1
C-H: [CH2]C(=O)c1ncc(Br)cn1 + hydrogen atom, [H] | 95.5
C-H: CC(=O)c1n[c]c(Br)cn1 + hydrogen atom, [H] | 107.5

CC1CC(C#N)CCC1=O

C-C: methyl radical, [CH3] + N#CC1C[CH]C(=O)CC1 | 82.7
C-C: CC1C[CH]CCC1=O + [C]#N | 119.8
C-H: [CH2]C1CC(C#N)CCC1=O + hydrogen atom, [H] | 102.2
C-H: C[C]1CC(C#N)CCC1=O + hydrogen atom, [H] | 88.6
C-H: CC1[CH]C(C#N)CCC1=O + hydrogen atom, [H] | 100.2
C-H: CC1C[C](C#N)CCC1=O + hydrogen atom, [H] | 91.3
C-H: CC1CC(C#N)[CH]CC1=O + hydrogen atom, [H] | 100.1
C-H: CC1CC(C#N)C[CH]C1=O + hydrogen atom, [H] | 92.9